# Isomers (calculated, isolated molecules, 298.15 K)

## C5H10N2O2S (±0.009 eV)

isomer	ΔH relative to the lowest isomer listed (eV)
C/N=C(\C[S@@](C)=O)C(N)=O	0.000
C/N=C(/C[S@@](C)=O)C(N)=O	0.083

## C8H16OS (±0.02 eV)

isomer	ΔH relative to the lowest isomer listed (eV)
OCC[C@H]1CC[C@H](S)CC1	0.000
CS[C@@H]1CCC[C@H](CO)C1	0.079
CS[C@H]1CC[C@H](CO)CC1	0.085
CO[C@@H]1CCC[C@@H](SC)C1	0.435
C[S@@](=O)[C@H]1CC[C@H](C)CC1	0.453

## C14H18N4O5 (±0.014 eV)

isomer	ΔH relative to the lowest isomer listed (eV)
CNc1nccc([C@@H](CNC(=O)[C@@]2(C=O)CCO2)C(=O)OC)n1	0.000
CNc1nccc([C@@H](CNC(=O)[C@]2(C=O)CCO2)C(=O)OC)n1	0.076

## C6H12F3NO (±0.02 eV)

isomer	ΔH relative to the lowest isomer listed (eV)
CCC[C@@H](CN)OC(F)(F)F	0.000
CN(C)C[C@@H](O)CC(F)(F)F	0.386
COC[C@@H](CN)CC(F)(F)F	0.497
CN(C)[C@@H](CO)CC(F)(F)F	0.538

## C12H14O (±0.01 eV)

isomer	ΔH relative to the lowest isomer listed (eV)
C=CCOC/C=C/c1ccccc1	0.000
C=CCOC/C=C\c1ccccc1	0.047

## C7H12O2S (±0.009 eV)

isomer	ΔH relative to the lowest isomer listed (eV)
OC[C@@]12CSCC[C@@H]1CO2	0.000
OC[C@@]12CSCC[C@H]1CO2	0.451

## C14H13NO3 (±0.03 eV)

isomer	ΔH relative to the lowest isomer listed (eV)
N#Cc1ccc([C@@H]2CC[C@@H](CC(=O)O)C2=O)cc1	0.000
COc1ccc(-c2ncccc2CC(=O)O)cc1	0.461
O=C(O)[C@@H](COc1ccccc1)c1ccncc1	0.582
CO[C@@](O)(Cc1ccc(C#N)cc1)c1ccco1	1.679
C#Cc1cc2c(n1C(C)=O)C[C@@]2(C=C)C(=O)OC	4.425
C#CC[C@@H]1CC[C@@H](c2ccc([N+](=O)[O-])cc2)C1=O	4.852
C=C(CO/C=C\C#CC)c1ccc([N+](=O)[O-])cc1	6.186
C#CC/C=C\OCC(=C)c1ccc([N+](=O)[O-])cc1	6.473

## C13H11FO2 (±0.011 eV)

isomer	ΔH relative to the lowest isomer listed (eV)
C#CCCOC(=O)/C=C/c1ccc(F)cc1	0.000
C#CCCOC(=O)/C=C\c1ccc(F)cc1	0.211